# Tautomeric equilibria, computed (gas phase, 298.15 K, from a machine-learned potential, ±4 kJ/mol)

tautomer A: tautomer B; ΔH (A to B) (kJ/mol); ΔG (A to B) (kJ/mol); B at equilibrium (%)
CCOCC(=O)NC1CC(OC)C(C)(NCc2cncnn2)C1: CCOCC(O)=NC1CC(OC)C(C)(NCc2cncnn2)C1; 76; 76; <1
CCOCC(=O)NC1CC(OC)C(C)(NCc2cncnn2)C1: CCOC=C(O)NC1CC(OC)C(C)(NCc2cncnn2)C1; 119; 117; <1
CCOCC(=O)NC1CC1S: CCOCC(O)=NC1CC1S; 56; 52; <1
CCOCC(=O)NC1CC1S: CCOC=C(O)NC1CC1S; 100; 97; <1
CCOCC(=O)c1[nH]ncc1NC(=O)c1ccccc1: CCOCC(O)=C1N=NC=C1N=C(O)c1ccccc1; 153; 153; <1
CCOCC(=O)c1[nH]ncc1NC(=O)c1ccccc1: CCOCC(=O)C1N=NC=C1NC(=O)c1ccccc1; 127; 125; <1
CCOCC(=O)c1[nH]ncc1NC(=O)c1ccccc1: CCOCC(=O)C1NN=CC1=NC(=O)c1ccccc1; 145; 143; <1
CCOCC(=O)c1[nH]ncc1NC(=O)c1ccccc1: CCOCC(O)=C1N=NC=C1NC(=O)c1ccccc1; 113; 110; <1